# Proton affinities, computed (gas phase, 298.15 K, ±0.02 eV)

## O=S(=O)(NCOC1CCCCC1)c1ccco1

ion formed: atom; proton affinity (eV)
O=S(=O)(NC[OH+]C1CCCCC1)c1ccco1: O; 9.032
O=S(=[OH+])(NCOC1CCCCC1)c1ccco1: O; 8.564

## N#CCC(O)CN

N#CCC(O)C[NH3+]: N; 9.477
[NH+]#CCC(O)CN: N; 8.427

## CC(C)CNC(=O)NCC1CC1

CC(C)CNC(=[OH+])NCC1CC1: O; 9.674

## CC(=O)Nc1ccc2c(Cl)c[nH]c2c1

CC(=[OH+])Nc1ccc2c(Cl)c[nH]c2c1: O; 9.406

## C#CC=CC(=O)CSC

C#CC=CC(=[OH+])CSC: O; 8.998
C#CC=CC(=O)C[SH+]C: S; 8.789

## NCc1cc(CF)on1

[NH3+]Cc1cc(CF)on1: N; 9.413
NCc1cc(CF)o[nH+]1: N; 9.229

## CC(=O)OC(O)(C#N)C[Si](C)(C)C

CC(=[OH+])OC(O)(C#N)C[Si](C)(C)C: O; 8.398
CC(=O)OC(O)(C#[NH+])C[Si](C)(C)C: N; 8.358

## FC(F)(F)c1ccc(-c2cnco2)cc1

FC(F)(F)c1ccc(-c2c[nH+]co2)cc1: N; 9.129

## CP(C)C1NC(=O)C1CC(=O)O

C[PH+](C)C1NC(=O)C1CC(=O)O: P; 9.845
CP(C)C1NC(=[OH+])C1CC(=O)O: O; 9.498

## FC(F)(F)c1ccoc1S

FC(F)(F)c1ccoc1[SH2+]: S; 7.631

## NC(Cc1ccccc1)C(=O)NCBr

[NH3+]C(Cc1ccccc1)C(=O)NCBr: N; 9.643
NC(Cc1ccccc1)C(=[OH+])NCBr: O; 9.504